**Conformers of COOC(=O)CC(C)C, calculated (isolated molecules, atoms numbered as in the SMILES, hydrogens last, ±0.004 eV)**

conformer,shape,ΔE (eV)
1,C1-O2-O3-C4 90°; O2-O3-C4-O5 -7°; O3-C4-C6-C7 142°; C4-C6-C7-C8 -65°,0.000
2,C1-O2-O3-C4 89°; O2-O3-C4-O5 -5°; O3-C4-C6-C7 127°; C4-C6-C7-C8 -65°,0.001
3,C1-O2-O3-C4 91°; O2-O3-C4-O5 -8°; O3-C4-C6-C7 149°; C4-C6-C7-C8 -66°,0.002
4,C1-O2-O3-C4 88°; O2-O3-C4-O5 -3°; O3-C4-C6-C7 -149°; C4-C6-C7-C8 -170°,0.007
5,C1-O2-O3-C4 91°; O2-O3-C4-O5 -3°; O3-C4-C6-C7 83°; C4-C6-C7-C8 61°,0.033